Electron affinities of radicals, computed (gas phase, 298.15 K, from a machine-learned potential, ±0.5 kcal/mol)

radical: anion, electron affinity (kcal/mol)
CSC1=C(P(C)C)[N]C=N1: CSc1nc[n-]c1P(C)C, 60.0
CSc1ncc(C(=O)NC2CC2NS(=O)(=O)[C]2CCOCO2)nn1: CSc1ncc(C(=O)NC2CC2NS(=O)(=O)[C-]2CCOCO2)nn1, 47.4
CSc1ncc([NH])c(F)n1: CSc1ncc([NH-])c(F)n1, 51.8